## Computed conformers of C/C=C\N(C)CN (isolated molecules, atoms numbered as in the SMILES, hydrogens last, ±0.1 kcal/mol)

{"conformer": "1", "shape": "C2-C3-N4-C5 74°; C3-N4-C6-N7 66°; N4-C6-N7-H18 -66°", "delta_e_kcal_per_mol": 0.00}
{"conformer": "2", "shape": "C2-C3-N4-C5 -136°; C3-N4-C6-N7 -68°; N4-C6-N7-H18 63°", "delta_e_kcal_per_mol": 0.10}
{"conformer": "3", "shape": "C2-C3-N4-C5 176°; C3-N4-C6-N7 59°; N4-C6-N7-H18 62°", "delta_e_kcal_per_mol": 0.13}
{"conformer": "4", "shape": "C2-C3-N4-C5 5°; C3-N4-C6-N7 -75°; N4-C6-N7-H18 -63°", "delta_e_kcal_per_mol": 0.14}